# Calculated bond dissociation enthalpy by substituent (isolated molecules, 298.15 K, machine-learned potential, ±2 kJ/mol)

substituent,molecule,product,bond dissociation enthalpy (kJ/mol)
acetamido,CC(=O)NCNc1cccc(C(C)=O)c1,CC(=O)NCNc1[c]ccc(C(C)=O)c1 + [H],467.3
isopropyl,CC(=O)c1cccc(NCC(C)C)c1,CC(=O)c1cc[c]c(NCC(C)C)c1 + [H],470.4
methylthio,CSCNc1cccc(C(C)=O)c1,CSCNc1[c]ccc(C(C)=O)c1 + [H],470.7
cyano,CC(=O)c1cccc(NCC#N)c1,CC(=O)c1cc[c]c(NCC#N)c1 + [H],471.0
aminomethyl,CC(=O)c1cccc(NCCN)c1,CC(=O)c1cc[c]c(NCCN)c1 + [H],471.2
ethyl,CCCNc1cccc(C(C)=O)c1,CCCNc1[c]ccc(C(C)=O)c1 + [H],471.8
dimethylamino,CC(=O)c1cccc(NCN(C)C)c1,CC(=O)c1cc[c]c(NCN(C)C)c1 + [H],472.1
methylsulfonyl,CC(=O)c1cccc(NCS(C)(=O)=O)c1,CC(=O)c1cc[c]c(NCS(C)(=O)=O)c1 + [H],472.3
cyclopropyl,CC(=O)c1cccc(NCC2CC2)c1,CC(=O)c1cc[c]c(NCC2CC2)c1 + [H],472.3
methyl,CCNc1cccc(C(C)=O)c1,CCNc1[c]ccc(C(C)=O)c1 + [H],472.4
chloro,CC(=O)c1cccc(NCCl)c1,CC(=O)c1cc[c]c(NCCl)c1 + [H],472.6
H,CNc1cccc(C(C)=O)c1,CNc1[c]ccc(C(C)=O)c1 + [H],472.6
fluoro,CC(=O)c1cccc(NCF)c1,CC(=O)c1cc[c]c(NCF)c1 + [H],472.8
bromo,CC(=O)c1cccc(NCBr)c1,CC(=O)c1cc[c]c(NCBr)c1 + [H],472.9
hydroxymethyl,CC(=O)c1cccc(NCCO)c1,CC(=O)c1cc[c]c(NCCO)c1 + [H],473.0
phenyl,CC(=O)c1cccc(NCc2ccccc2)c1,CC(=O)c1cc[c]c(NCc2ccccc2)c1 + [H],473.3
methoxy,COCNc1cccc(C(C)=O)c1,COCNc1[c]ccc(C(C)=O)c1 + [H],474.0
mercapto,CC(=O)c1cccc(NCS)c1,CC(=O)c1cc[c]c(NCS)c1 + [H],474.3
carboxy,CC(=O)c1cccc(NCC(=O)O)c1,CC(=O)c1cc[c]c(NCC(=O)O)c1 + [H],474.6
acetyl,CC(=O)CNc1cccc(C(C)=O)c1,CC(=O)CNc1[c]ccc(C(C)=O)c1 + [H],474.9

substituent,molecule,product,bond dissociation enthalpy (kJ/mol)
4-cyanophenyl,C=CC(OC(=O)CCC#N)c1ccc(C#N)cc1,[CH]=C + N#CCCC(=O)O[CH]c1ccc(C#N)cc1,366.6
cyclobutyl,C=CC(OC(=O)CCC#N)C1CCC1,[CH]=C + N#CCCC(=O)O[CH]C1CCC1,411.6
H,C=CCOC(=O)CCC#N,[CH]=C + [CH2]OC(=O)CCC#N,417.7
ethyl,C=CC(CC)OC(=O)CCC#N,[CH]=C + CC[CH]OC(=O)CCC#N,417.9
methoxymethyl,C=CC(COC)OC(=O)CCC#N,[CH]=C + COC[CH]OC(=O)CCC#N,419.0
hydroxy,C=CC(O)OC(=O)CCC#N,[CH]=C + N#CCCC(=O)O[CH]O,419.8

substituent,molecule,product,bond dissociation enthalpy (kJ/mol)
H,CC(=O)Cc1ccc(C)cc1,C[C]=O + [CH2]c1ccc(C)cc1,297.4
cyclobutyl,Cc1ccc(CC(=O)CC2CCC2)cc1,[CH2]c1ccc(C)cc1 + O=[C]CC1CCC1,300.3
silyl,Cc1ccc(CC(=O)C[SiH3])cc1,[CH2]c1ccc(C)cc1 + O=[C]C[SiH3],300.7
methoxymethyl,COCCC(=O)Cc1ccc(C)cc1,COCC[C]=O + [CH2]c1ccc(C)cc1,301.7
carbamoyl,Cc1ccc(CC(=O)CC(N)=O)cc1,[CH2]c1ccc(C)cc1 + NC(=O)C[C]=O,306.3
difluoromethyl,Cc1ccc(CC(=O)CC(F)F)cc1,[CH2]c1ccc(C)cc1 + O=[C]CC(F)F,306.3
2-hydroxyethyl,Cc1ccc(CC(=O)CCCO)cc1,[CH2]c1ccc(C)cc1 + O=[C]CCCO,307.1
cyano,Cc1ccc(CC(=O)CC#N)cc1,[CH2]c1ccc(C)cc1 + N#CC[C]=O,314.6